Geometry (computed, isolated molecules, Å, at the energy minimum):

45
C16H27NO
C 2.20 0.04 -0.17
N -2.94 2.57 0.82
C 1.41 -2.32 -3.07
C 0.32 -1.25 -3.24
C -0.79 0.80 1.96
H 3.03 -3.63 -0.99
C -0.58 -1.28 -0.90
H 0.27 2.26 3.13
C 0.27 -0.52 -1.88
H 2.17 0.30 -2.27
C 2.96 -2.06 0.48
C -1.73 2.99 2.97
H -3.77 3.47 2.51
H -0.70 1.27 -0.12
H -3.77 2.95 0.39
C 2.41 -2.76 -0.75
H -1.47 0.30 2.66
C -1.34 0.67 0.53
O 2.14 -0.96 0.82
H -0.14 0.49 -2.00
H 3.22 0.43 -0.23
H -1.54 4.06 2.92
H 1.56 0.86 0.17
H -0.64 -1.67 -3.52
H 1.95 -2.50 -4.00
H 0.62 -0.53 -4.01
C -2.76 1.20 0.36
H -0.15 2.79 1.52
H 3.37 -1.68 -2.32
H 0.97 -3.27 -2.77
H -1.88 -1.45 0.71
H 0.14 0.24 2.00
H 1.41 -3.12 -0.51
C -1.29 -0.76 0.11
H -0.63 -2.36 -1.05
C 1.77 -0.43 -1.56
H -1.85 2.74 4.03
C 2.35 -1.81 -1.95
H -3.45 0.51 0.89
C -0.53 2.24 2.39
H 2.97 -2.72 1.34
H 3.99 -1.71 0.30
H -3.02 1.16 -0.70
H -3.48 1.75 2.69
C -3.06 2.68 2.28

Structure: C(=C/[C@@H]1CC[C@@H]2CCOC[C@@H]21)/[C@@H]1CCCCNC1

45
C16H27NO
C -0.79 -0.09 -2.37
H 1.19 -1.31 3.29
C -1.67 -2.63 3.69
H 1.46 1.04 -5.30
H -0.75 -0.13 -5.63
H -1.74 -3.43 1.72
C 0.52 -0.44 3.19
N -0.52 -0.49 4.21
H -1.77 -3.65 4.09
H 3.06 2.34 -3.00
H 0.35 -1.01 -4.55
H -1.67 -0.11 -1.72
H -0.24 0.07 5.00
H 0.13 -2.40 4.85
C 1.21 1.16 -3.14
H 1.13 0.45 3.34
H -0.11 -3.09 2.25
C -1.22 -1.36 1.54
H -0.20 -1.00 -2.19
H -2.13 -0.85 1.85
C -0.03 -0.40 1.75
C 2.02 2.36 -2.67
C 0.07 1.13 -2.14
C -0.11 1.70 0.32
C -0.81 -1.84 4.67
H -1.15 1.44 2.11
H 2.83 2.04 -0.65
C -0.25 -0.10 -4.67
C 0.78 1.28 -0.80
H 1.62 3.30 -0.73
C 0.67 1.12 -4.55
C 1.90 2.32 -1.12
H 0.78 -0.72 1.10
H -0.53 2.70 0.22
H 1.25 0.32 -0.56
C -0.46 0.99 1.40
H 1.58 3.28 -3.06
H -0.56 2.02 -2.31
C -1.14 -2.70 2.26
O -1.29 -0.09 -3.70
H -1.33 -1.77 5.62
H 0.09 2.02 -4.76
H -2.66 -2.19 3.67
H -1.31 -1.52 0.46
H 1.81 0.25 -2.97

Structure: C(=C/[C@@H]1CC[C@@H]2CCOC[C@H]21)/[C@@H]1CCCCNC1

37
C15H19NS2
H 3.67 2.70 -2.19
H -2.11 -0.40 -1.35
C 1.06 2.82 -0.04
H -1.99 -2.85 -0.78
C 1.62 3.63 0.94
H 0.04 2.49 0.07
H 1.40 -1.71 -1.00
C -2.90 -3.63 2.45
H 0.16 0.02 -3.03
S -2.00 -4.41 1.04
H 0.53 0.32 -0.00
H 1.55 1.89 -3.25
N -2.59 -2.22 2.44
S -2.10 -0.07 1.04
C -0.01 -0.12 -0.85
C 3.09 2.96 -1.31
H -3.57 -1.93 0.65
H -1.67 -2.07 2.84
H -2.59 -4.10 3.38
H -0.10 -2.03 -1.83
C -1.50 0.17 -0.65
H 1.04 3.90 1.81
C 1.25 1.61 -2.25
H 4.67 4.13 -0.45
C -2.55 -1.82 1.05
H 0.13 -2.01 1.22
C 2.93 4.10 0.80
C -0.14 -2.47 0.27
C -1.64 -2.79 0.26
C 1.80 2.46 -1.17
C 0.32 -1.61 -0.91
H 0.39 -3.42 0.22
H -3.97 -3.78 2.30
C 3.66 3.76 -0.33
H 3.36 4.73 1.57
H -1.69 1.23 -0.85
C 0.47 0.52 -2.12

Structure: C(=C/[C@@H]1CC[C@H]2SCN[C@H]2SC1)/c1ccccc1

37
C15H19NS2
H -1.41 0.85 -0.46
H 1.88 1.64 1.44
H 0.47 0.33 0.52
C 3.79 2.58 1.39
C -1.91 0.29 -1.25
H -4.61 -1.89 1.70
H -1.20 -3.08 0.00
H -4.15 0.37 2.33
H 3.54 3.28 2.18
C 2.20 -0.26 -0.53
C -3.28 -1.31 0.27
H 2.60 -0.98 -1.24
C -1.00 -0.84 -1.76
H -5.79 0.33 1.62
C 5.37 1.71 -0.19
H -2.08 1.00 -2.06
N -4.54 -1.22 0.94
C 0.91 -0.37 -0.19
H 0.09 -2.57 1.09
C 5.06 2.61 0.81
H -3.21 -2.27 -0.24
S -1.85 -1.28 1.43
C 2.85 1.65 0.97
C 4.43 0.78 -0.61
C -0.68 -2.21 0.40
H -0.40 -0.46 -2.59
C -0.01 -1.42 -0.73
H 5.79 3.34 1.14
H 6.35 1.72 -0.65
H 0.61 -2.14 -1.27
C -3.27 -0.17 -0.75
C -4.73 0.14 1.43
H 4.68 0.07 -1.39
C 3.15 0.74 -0.04
S -4.16 1.20 0.07
H -1.61 -1.65 -2.17
H -3.88 -0.50 -1.60

Structure: C(=C\[C@@H]1CC[C@@H]2SCN[C@@H]2SC1)/c1ccccc1

37
C15H19NS2
H -0.37 2.37 0.22
H -1.55 0.20 1.34
C 4.64 -0.22 -0.85
C -5.50 -0.76 0.68
C 3.47 -0.08 -0.10
C 5.82 -0.64 -0.27
C -3.38 0.77 0.36
C 3.53 -0.35 1.27
H -3.07 -1.34 0.07
H 2.36 0.75 -1.77
H -0.42 -1.09 -2.26
N -4.92 -0.78 -0.65
C 0.99 0.24 -0.29
H -2.07 1.83 1.67
S -2.67 -0.42 -2.08
H -1.70 2.24 -0.91
C -1.98 1.09 0.88
H 6.71 -0.74 -0.87
H 2.65 -0.23 1.89
S -4.58 0.49 1.70
H -5.33 -0.03 -1.21
H 6.79 -1.24 1.55
C 4.71 -0.77 1.86
C -1.07 1.66 -0.22
H 0.08 1.18 -1.95
C 5.87 -0.92 1.09
H 4.74 -0.97 2.92
C 2.23 0.34 -0.77
H -3.72 1.61 -0.25
H -6.55 -0.50 0.64
H -1.03 -1.32 -0.64
H 0.82 -0.20 0.69
H -5.38 -1.73 1.15
H 4.61 -0.00 -1.91
C -0.24 0.67 -1.04
C -3.51 -0.50 -0.48
C -0.98 -0.61 -1.47

Structure: C(=C\[C@@H]1CC[C@@H]2SCN[C@H]2SC1)/c1ccccc1

30
C11H14N2OS2
H -0.60 0.65 -1.43
C -0.87 -2.30 0.32
C 1.32 3.15 -0.05
C -0.12 0.50 0.70
C -0.86 0.02 -0.57
S -0.68 -3.97 -0.35
H 3.04 1.83 0.01
H -1.38 -0.39 2.19
C -0.34 -0.47 1.87
N -0.17 4.84 -0.54
C -0.85 -3.30 -2.07
S 2.14 4.61 0.25
H -1.94 0.09 -0.42
O -1.17 -1.94 -1.98
C -0.49 -1.42 -0.85
H 0.59 -1.50 -1.01
H 0.10 -3.44 -2.59
N 0.83 5.57 -0.18
H -1.65 -3.81 -2.60
C 1.34 0.70 0.44
H 1.01 -2.09 1.31
C -0.04 -1.93 1.53
H 0.27 -0.15 2.72
H -0.54 1.47 0.98
H 1.98 -0.17 0.53
H -0.29 -2.57 2.39
C 1.96 1.85 0.13
H -1.93 -2.14 0.54
H -0.71 2.83 -0.80
C 0.06 3.50 -0.48

Structure: C(=C/[C@@H]1CC[C@@H]2SCO[C@H]2C1)/c1cnns1